Isomers (computed, gas phase, 298.15 K)

C4H6BF3O3 (±0.009 eV)

| isomer | ΔH relative to the lowest isomer listed (eV) |
| --- | --- |
| OB(O)C/C(O)=C/C(F)(F)F | 0.000 |
| OB(O)C/C(O)=C\C(F)(F)F | 0.109 |

C7H10O (±0.008 eV)

| isomer | ΔH relative to the lowest isomer listed (eV) |
| --- | --- |
| C=C/C=C(/C=O)CC | 0.000 |
| C=C/C=C(\C=O)CC | 0.114 |

C5H7BrO3 (±0.008 eV)

| isomer | ΔH relative to the lowest isomer listed (eV) |
| --- | --- |
| O=C(O)C[C@@H](Br)[C@@H]1CO1 | 0.000 |
| O=C(O)C[C@@H](Br)[C@H]1CO1 | 0.034 |

C12H23NO3SSi (±0.012 eV)

| isomer | ΔH relative to the lowest isomer listed (eV) |
| --- | --- |
| C[Si](C)(C/C=N\O)[C@@H]1CC[C@@H]2C[C@@H](S(C)(=O)=O)[C@@H]21 | 0.000 |
| C[Si](C)(C/C=N/O)[C@@H]1CC[C@H]2C[C@@H](S(C)(=O)=O)[C@H]21 | 0.237 |
| C[Si](C)(C/C=N/O)[C@@H]1CC[C@H]2C[C@@H](S(C)(=O)=O)[C@@H]21 | 0.960 |
| C[Si](C)(C/C=N\O)[C@@H]1CC[C@@H]2C[C@@H](S(C)(=O)=O)[C@H]21 | 1.059 |

C14H14N4O4 (±0.014 eV)

| isomer | ΔH relative to the lowest isomer listed (eV) |
| --- | --- |
| Oc1nc2c(o1)C[C@@H]1C[C@H](C#Cc3conn3)C[C@H]1[C@@H](O)N2 | 0.000 |
| Oc1nc2c(o1)C[C@@H]1C[C@H](C#Cc3conn3)C[C@@H]1[C@@H](O)N2 | 0.083 |
| Oc1nc2c(o1)C[C@@H]1C[C@@H](C#Cc3conn3)C[C@@H]1[C@H](O)N2 | 0.095 |
| Oc1nc2c(o1)C[C@@H]1C[C@H](C#Cc3conn3)C[C@@H]1[C@H](O)N2 | 0.104 |

C13H17NO (±0.03 eV)

| isomer | ΔH relative to the lowest isomer listed (eV) |
| --- | --- |
| NC(=O)[C@@H]1CC[C@H](Cc2ccccc2)C1 | 0.000 |
| O=C(CCc1ccccc1)NCC1CC1 | 1.104 |

C6H13O4PS (±0.02 eV)

| isomer | ΔH relative to the lowest isomer listed (eV) |
| --- | --- |
| CS[C@@H]1CCC[C@@H]1OP(=O)(O)O | 0.000 |
| COP(=O)(CC(=O)CSC)OC | 1.888 |
| CP(C)[C@@H](O)C(=O)CS(C)(=O)=O | 4.536 |
| CP(C)COC(=O)OC[S@@](C)=O | 4.899 |

C11H10F3NO (±0.011 eV)

| isomer | ΔH relative to the lowest isomer listed (eV) |
| --- | --- |
| NC(=O)c1cccc(/C=C/CC(F)(F)F)c1 | 0.000 |
| NC(=O)c1cccc(/C=C\CC(F)(F)F)c1 | 0.045 |